## Computed enthalpies of homolysis of O=[N+]([O-])CCc1ccccc1 (isolated molecules, 298.15 K, machine-learned potential, ±0.5 kcal/mol)

bond,radicals formed,enthalpy of homolysis (kcal/mol)
C-C,[CH2][N+](=O)[O-] + [CH2]c1ccccc1,78.8
C-C,[CH2]C[N+](=O)[O-] + [c]1ccccc1,104.1
C-H,O=[N+]([O-])[CH]Cc1ccccc1 + [H],97.0
C-H,O=[N+]([O-])C[CH]c1ccccc1 + [H],89.2
C-H,O=[N+]([O-])CCc1[c]cccc1 + [H],112.4
C-H,O=[N+]([O-])CCc1c[c]ccc1 + [H],112.8
C-H,O=[N+]([O-])CCc1cc[c]cc1 + [H],113.0
C-N,O=[N+][O-] + [CH2]Cc1ccccc1,62.5